# Conformers (calculated, isolated molecules, atoms numbered as in the SMILES, hydrogens last, machine-learned potential, ±0.4 kJ/mol)

## O=CCCCCCCO

conformer,shape,energy above the lowest (kJ/mol)
1,O1-C2-C3-C4 -3°; C2-C3-C4-C5 -69°; C3-C4-C5-C6 -179°; C4-C5-C6-C7 -60°; C5-C6-C7-C8 -54°; hydrogen bond O9-H···O1 2.02 Å,0.0
2,O1-C2-C3-C4 6°; C2-C3-C4-C5 72°; C3-C4-C5-C6 178°; C4-C5-C6-C7 -180°; C5-C6-C7-C8 178°,5.0
3,O1-C2-C3-C4 -1°; C2-C3-C4-C5 -180°; C3-C4-C5-C6 -180°; C4-C5-C6-C7 180°; C5-C6-C7-C8 -179°,5.1
4,O1-C2-C3-C4 -2°; C2-C3-C4-C5 -176°; C3-C4-C5-C6 -56°; C4-C5-C6-C7 -59°; C5-C6-C7-C8 180°,6.2
5,O1-C2-C3-C4 -7°; C2-C3-C4-C5 -73°; C3-C4-C5-C6 -179°; C4-C5-C6-C7 -67°; C5-C6-C7-C8 -175°,6.4

## COc1cccc2cc(CN[C@H]3CCOCO3)nnc12

conformer,shape,energy above the lowest (kJ/mol)
1,C1-O2-C3-C4 1°; C8-C9-C10-N11 -126°; C9-C10-N11-C12 80°; C10-N11-C12-C13 -178°; N11 on C12 equatorial,0.0
2,C1-O2-C3-C4 -139°; C8-C9-C10-N11 -23°; C9-C10-N11-C12 -78°; C10-N11-C12-C13 179°; N11 on C12 equatorial,4.2
3,C1-O2-C3-C4 -141°; C8-C9-C10-N11 15°; C9-C10-N11-C12 -169°; C10-N11-C12-C13 179°; N11 on C12 equatorial,5.2
4,C1-O2-C3-C4 -137°; C8-C9-C10-N11 88°; C9-C10-N11-C12 54°; C10-N11-C12-C13 163°; N11 on C12 equatorial,8.9
5,C1-O2-C3-C4 -1°; C8-C9-C10-N11 -133°; C9-C10-N11-C12 78°; C10-N11-C12-C13 -174°,15.5